# Computed electron affinities of radicals (gas phase, 298.15 K, machine-learned potential, ±0.02 eV)

radical: anion; electron affinity (eV)
CC(=O)CC#CCC[NH]: CC(=O)CC#CCC[NH-]; 1.152
CC(=O)C#CC[NH]: CC(=O)C#CC[NH-]; 1.430
CC(=O)[CH]C#CCCN: CC(=O)[CH-]C#CCCN; 2.092
[CH2]C(=O)CC#CCCl: [CH2-]C(=O)CC#CCCl; 2.152
[CH2]C(=O)C#CCN: [CH2-]C(=O)C#CCN; 2.158
[CH2]C(=O)CC#CCC=O: [CH2-]C(=O)CC#CCC=O; 2.167
[CH2]C(=O)CC#CCCN: [CH2-]C(=O)CC#CCCN; 2.197
CC(=O)[CH]C#CCC=O: CC(=O)[CH-]C#CCC=O; 2.258
[CH2]C(=O)C#CCC(F)F: [CH2-]C(=O)C#CCC(F)F; 2.298
CC(=O)[CH]C#CCCl: CC(=O)[CH-]C#CCCl; 2.305
CC(=O)CC#C[CH]C=O: CC(=O)CC#C[CH-]C=O; 2.353